## Reaction enthalpies from bond strengths (calculated, gas phase, 298.15 K, bond dissociation enthalpies in kJ/mol, ±2 kJ/mol)

COc1cncc(N)c1 + hydrogen peroxide, OO → hydroxylamine, NO + COc1cncc(O)c1; broken N-C in COc1cncc(N)c1 434.8, O-O in hydrogen peroxide, OO 209.5; formed N-O in hydroxylamine, NO 265.9, C-O in COc1cncc(O)c1 464.7; ΔH 644.3 - 730.6 = -86.3 kJ/mol

C#CCCS + chloromethane, CCl → C#CCCSC + hydrogen chloride, Cl; broken S-H in C#CCCS 366.2, C-Cl in chloromethane, CCl 349.7; formed S-C in C#CCCSC 307.5, H-Cl in hydrogen chloride, Cl 431.1; ΔH 715.9 - 738.6 = -22.7 kJ/mol